## Heats of reaction, calculated (isolated molecules, 298.15 K, ±2 to 5 kJ/mol)

| reaction | type | ΔH (kJ/mol) |
| --- | --- | --- |
| C=CCC=CCS + Br (hydrogen bromide) = C=CCC(Br)CCS | addition of hydrogen bromide to the C=C bond | -74.6 |
| C=CCC=CCS + ClCl (chlorine) = C=CCC=CC(S)Cl + Cl (hydrogen chloride) | chlorination of a saturated carbon | -114.2 |
| C=CCC=CCS + Br (hydrogen bromide) = C=CCCC(Br)CS | addition of hydrogen bromide to the C=C bond | -74.7 |
| C=CCC=CCS + C=CC=C (1,3-butadiene) = C=CCC1CC=CCC1CS | Diels-Alder reaction with 1,3-butadiene | -161.8 |
| CC(=O)OC1CCC=CC1F + BrBr (bromine) = CC(=O)OC1CCC(Br)C(Br)C1F | addition of bromine to the C=C bond | -117.6 |
| CC(=O)OC1CCC=CC1F + O (water) = CC(=O)OC1CCC(O)CC1F | addition of water to the C=C bond | -47.8 |
| CC(=O)OC1CCC=CC1F + O (water) = CC(=O)O (acetic acid) + OC1CCC=CC1F | hydrolysis of the C(=O)-O bond | 9.8 |
| CC(=O)OC1CCC=CC1F + C (methane) = CC (ethane) + O=COC1CCC=CC1F | exchange of groups with methane | 42.3 |
| COS(=O)(=O)c1cccc(CC#N)c1 + ClCl (chlorine) = COS(=O)(=O)c1ccc(Cl)c(CC#N)c1 + Cl (hydrogen chloride) | chlorination of the aromatic ring | -119.7 |
| COS(=O)(=O)c1cccc(CC#N)c1 + ClCl (chlorine) = N#CCc1cccc(S(=O)(=O)OCCl)c1 + Cl (hydrogen chloride) | chlorination of a saturated carbon | -107.3 |
| COS(=O)(=O)c1cccc(CC#N)c1 + O (water) = CO (methanol) + N#CCc1cccc(S(=O)(=O)O)c1 | hydrolysis of the sulfonate or sulfate | 19.8 |
| COS(=O)(=O)c1cccc(CC#N)c1 + C (methane) = CC#N (acetonitrile) + COS(=O)(=O)c1cccc(C)c1 | exchange of groups with methane | -6.3 |
| COc1cccc(CP(C)C)c1 + ClCl (chlorine) = COc1cc(Cl)cc(CP(C)C)c1 + Cl (hydrogen chloride) | chlorination of the aromatic ring | -124.7 |
| COc1cccc(CP(C)C)c1 + ClCl (chlorine) = COc1ccc(Cl)c(CP(C)C)c1 + Cl (hydrogen chloride) | chlorination of the aromatic ring | -123.0 |
| COc1cccc(CP(C)C)c1 + O[N+](=O)[O-] (nitric acid) = COc1cc(CP(C)C)ccc1[N+](=O)[O-] + O (water) | nitration of the aromatic ring with nitric acid | -106.5 |
| COc1cccc(CP(C)C)c1 + C (methane) = COc1cccc(C)c1 + CP(C)C | exchange of groups with methane | 13.5 |
| CC(=O)CC=CC(=O)Cc1cccs1 + CO (methanol) = COC(O)(C=CCC(C)=O)Cc1cccs1 | addition of methanol to the carbonyl group | -31.7 |
| CC(=O)CC=CC(=O)Cc1cccs1 + C#N (hydrogen cyanide) = CC(O)(C#N)CC=CC(=O)Cc1cccs1 | addition of hydrogen cyanide to the carbonyl group | -48.7 |
| CC(=O)CC=CC(=O)Cc1cccs1 + C=CC=C (1,3-butadiene) = CC(=O)CC1CC=CCC1C(=O)Cc1cccs1 | Diels-Alder reaction with 1,3-butadiene | -165.2 |
| CC(=O)CC=CC(=O)Cc1cccs1 + C#N (hydrogen cyanide) = CC(=O)CC=CC(O)(C#N)Cc1cccs1 | addition of hydrogen cyanide to the carbonyl group | -41.8 |
| C#CN1CCC(C#N)CC1=O + O (water) = C#CN1CCC(C(N)=O)CC1=O | addition of water to the C≡N bond | -79.0 |
| C#CN1CCC(C#N)CC1=O + C (methane) = C#CN1CCC(C)CC1=O + C#N (hydrogen cyanide) | exchange of groups with methane | 26.2 |
| C#CN1CCC(C#N)CC1=O + ClCl (chlorine) = C#CN1CCC(Cl)(C#N)CC1=O + Cl (hydrogen chloride) | chlorination of a saturated carbon | -107.9 |
| C#CN1CCC(C#N)CC1=O + [H][H] (hydrogen) = C=CN1CCC(C#N)CC1=O | hydrogenation of the C#C bond to C=C | -214.7 |
| COc1c(C(O)c2ccncc2)ccc(Oc2nnsn2)c1C + O[N+](=O)[O-] (nitric acid) = COc1c(C(O)c2ccnc([N+](=O)[O-])c2)ccc(Oc2nnsn2)c1C + O (water) | nitration of the aromatic ring with nitric acid | -119.3 |
| COc1c(C(O)c2ccncc2)ccc(Oc2nnsn2)c1C + ClCl (chlorine) = Cc1c(Oc2nnsn2)ccc(C(O)c2ccncc2)c1OCCl + Cl (hydrogen chloride) | chlorination of a saturated carbon | -126.9 |
| COc1c(C(O)c2ccncc2)ccc(Oc2nnsn2)c1C + ClCl (chlorine) = COc1c(C(O)(Cl)c2ccncc2)ccc(Oc2nnsn2)c1C + Cl (hydrogen chloride) | chlorination of a saturated carbon | -132.2 |
| COc1c(C(O)c2ccncc2)ccc(Oc2nnsn2)c1C + ClCl (chlorine) = COc1c(C(O)c2ccncc2Cl)ccc(Oc2nnsn2)c1C + Cl (hydrogen chloride) | chlorination of the aromatic ring | -119.2 |
| COc1cc(-c2ccccc2)cc(O)n1 + ClCl (chlorine) = Oc1cc(-c2ccccc2)cc(OCCl)n1 + Cl (hydrogen chloride) | chlorination of a saturated carbon | -123.9 |
| COc1cc(-c2ccccc2)cc(O)n1 + ClCl (chlorine) = COc1nc(O)cc(-c2ccccc2)c1Cl + Cl (hydrogen chloride) | chlorination of the aromatic ring | -103.6 |
| COc1cc(-c2ccccc2)cc(O)n1 + O[N+](=O)[O-] (nitric acid) = COc1cc(-c2ccc([N+](=O)[O-])cc2)cc(O)n1 + O (water) | nitration of the aromatic ring with nitric acid | -126.6 |
| COc1cc(-c2ccccc2)cc(O)n1 + O[N+](=O)[O-] (nitric acid) = COc1cc(-c2cccc([N+](=O)[O-])c2)cc(O)n1 + O (water) | nitration of the aromatic ring with nitric acid | -126.0 |
| C#Cc1nc(O)cc(Cc2ccccc2)n1 + [H][H] (hydrogen) = C=Cc1nc(O)cc(Cc2ccccc2)n1 | hydrogenation of the C#C bond to C=C | -192.6 |
| C#Cc1nc(O)cc(Cc2ccccc2)n1 + ClCl (chlorine) = C#Cc1nc(O)cc(C(Cl)c2ccccc2)n1 + Cl (hydrogen chloride) | chlorination of a saturated carbon | -111.7 |
| C#Cc1nc(O)cc(Cc2ccccc2)n1 + ClCl (chlorine) = C#Cc1nc(O)cc(Cc2cccc(Cl)c2)n1 + Cl (hydrogen chloride) | chlorination of the aromatic ring | -121.8 |
| COC1CCNC1C=C[Si](C)(C)C + Cl (hydrogen chloride) = COC1CCNC1C(Cl)C[Si](C)(C)C | addition of hydrogen chloride to the C=C bond | -66.1 |
| COC1CCNC1C=C[Si](C)(C)C + Br (hydrogen bromide) = COC1CCNC1C(Br)C[Si](C)(C)C | addition of hydrogen bromide to the C=C bond | -78.9 |
| COC1CCNC1C=C[Si](C)(C)C + BrBr (bromine) = COC1CCNC1C(Br)C(Br)[Si](C)(C)C | addition of bromine to the C=C bond | -121.0 |
| COC1CCNC1C=C[Si](C)(C)C + ClCl (chlorine) = COC1CC(Cl)NC1C=C[Si](C)(C)C + Cl (hydrogen chloride) | chlorination of a saturated carbon | -148.9 |